**Conformers of NC[C@@H](C=O)CCO (calculated, isolated molecules, atoms numbered as in the SMILES, hydrogens last, machine-learned potential, ±0.4 kJ/mol)**

conformer  shape                                                                                                                                                  ΔE (kJ/mol)
1          H9-N1-C2-C3 70°; N1-C2-C3-C4 -59°; C2-C3-C4-O5 -3°; C2-C3-C6-C7 -67°; C3-C6-C7-O8 76°; hydrogen bond N1-H···O5 2.25 Å; hydrogen bond O8-H···N1 1.84 Å  0.00
2          H9-N1-C2-C3 164°; N1-C2-C3-C4 149°; C2-C3-C4-O5 124°; C2-C3-C6-C7 49°; C3-C6-C7-O8 53°; hydrogen bond O8-H···N1 2.02 Å                                 12.47
3          H9-N1-C2-C3 78°; N1-C2-C3-C4 173°; C2-C3-C4-O5 130°; C2-C3-C6-C7 -53°; C3-C6-C7-O8 78°; hydrogen bond N1-H···O8 2.27 Å                                 16.60
4          H9-N1-C2-C3 56°; N1-C2-C3-C4 62°; C2-C3-C4-O5 15°; C2-C3-C6-C7 -177°; C3-C6-C7-O8 -53°                                                                 20.04
5          H9-N1-C2-C3 72°; N1-C2-C3-C4 66°; C2-C3-C4-O5 122°; C2-C3-C6-C7 -62°; C3-C6-C7-O8 -90°; hydrogen bond O8-H···O5 1.88 Å                                 20.24